**Electron affinities of radicals, calculated (gas phase, 298.15 K, machine-learned potential, ±0.4 kcal/mol)**

radical: anion | electron affinity (kcal/mol)
C=C[SiH2][CH]S(C)=O: C=C[SiH2][CH-]S(C)=O | 50.0
C=CC[SiH2][S]: C=CC[SiH2][S-] | 71.1